## Bond strengths (computed, isolated molecules, 298.15 K, ±1.8 kJ/mol)

### CN(C)CNCF

bond	radicals formed	bond dissociation enthalpy (kJ/mol)
C-N	C[N]C + [CH2]NCF	319.6
C-N	methyl radical, [CH3] + C[N]CNCF	334.4
C-N	[CH2]N(C)C + [NH]CF	335.8
C-N	CN(C)C[NH] + [CH2]F	386.2
C-H	CN(C)[CH]NCF + hydrogen atom, [H]	388.6
C-H	[CH2]N(C)CNCF + hydrogen atom, [H]	392.8
C-H	CN(C)CN[CH]F + hydrogen atom, [H]	416.3
N-H	CN(C)C[N]CF + hydrogen atom, [H]	417.2
C-F	[CH2]NCN(C)C + fluorine atom, [F]	470.5

### CN(C)CNCN

bond	radicals formed	bond dissociation enthalpy (kJ/mol)
C-N	C[N]C + [CH2]NCN	315.3
C-N	[CH2]N(C)C + [NH]CN	322.5
C-N	methyl radical, [CH3] + C[N]CNCN	330.6
C-N	CN(C)C[NH] + [CH2]N	331.8
C-N	[CH2]NCN(C)C + amino radical, [NH2]	341.9
C-H	CN(C)CN[CH]N + hydrogen atom, [H]	383.9
C-H	CN(C)[CH]NCN + hydrogen atom, [H]	386.7
C-H	[CH2]N(C)CNCN + hydrogen atom, [H]	388.6
N-H	CN(C)C[N]CN + hydrogen atom, [H]	399.0
N-H	CN(C)CNC[NH] + hydrogen atom, [H]	423.7

### CN(C)CNCN(C)C

bond	radicals formed	bond dissociation enthalpy (kJ/mol)
C-N	C[N]C + [CH2]NCN(C)C	310.0
C-N	[CH2]N(C)C + CN(C)C[NH]	321.5
C-N	methyl radical, [CH3] + C[N]CNCN(C)C	327.8
C-H	CN(C)[CH]NCN(C)C + hydrogen atom, [H]	383.9
C-H	[CH2]N(C)CNCN(C)C + hydrogen atom, [H]	387.0
N-H	CN(C)C[N]CN(C)C + hydrogen atom, [H]	395.6

### CN(C)CNCO

bond	radicals formed	bond dissociation enthalpy (kJ/mol)
C-N	C[N]C + [CH2]NCO	323.8
C-N	[CH2]N(C)C + [NH]CO	339.5
C-N	methyl radical, [CH3] + C[N]CNCO	342.1
C-N	CN(C)C[NH] + [CH2]O	369.0
C-H	CN(C)CN[CH]O + hydrogen atom, [H]	394.0
C-H	CN(C)[CH]NCO + hydrogen atom, [H]	395.2
C-O	[CH2]NCN(C)C + hydroxyl radical, [OH]	396.9
C-H	[CH2]N(C)CNCO + hydrogen atom, [H]	402.5
N-H	CN(C)C[N]CO + hydrogen atom, [H]	417.9
O-H	CN(C)CNC[O] + hydrogen atom, [H]	450.1